Computed bond dissociation enthalpies (isolated molecules, 298.15 K, ±2 kJ/mol):

C[Si](C)(C)N1CC1C(N)=O

bond: radicals formed | bond dissociation enthalpy (kJ/mol)
- C-Si: [CH3] + C[Si](C)N1CC1C(N)=O | 388
- N-Si: C[Si](C)C + NC(=O)C1C[N]1 | 423
- C-C: C[Si](C)(C)N1[CH]C1 + N[C]=O | 393
- C-N: C[Si](C)(C)N1CC1[C]=O + [NH2] | 428
- C-H: [CH2][Si](C)(C)N1CC1C(N)=O + [H] | 425
- C-H: C[Si](C)(C)N1[CH]C1C(N)=O + [H] | 430
- C-H: C[Si](C)(C)N1C[C]1C(N)=O + [H] | 414
- N-H: C[Si](C)(C)N1CC1C([NH])=O + [H] | 479

Oc1cc2ccc(Br)cc2o1

- C-O: [OH] + Brc1ccc2c[c]oc2c1 | 501
- C-Br: Oc1cc2cc[c]cc2o1 + [Br] | 344
- O-H: [O]c1cc2ccc(Br)cc2o1 + [H] | 286
- C-H: Oc1[c]c2ccc(Br)cc2o1 + [H] | 511
- C-H: Oc1cc2[c]cc(Br)cc2o1 + [H] | 476
- C-H: Oc1cc2c[c]c(Br)cc2o1 + [H] | 478
- C-H: Oc1cc2ccc(Br)[c]c2o1 + [H] | 486

Cc1coc(C#N)n1

- C-C: [CH3] + N#Cc1n[c]co1 | 473
- C-C: Cc1co[c]n1 + [C]#N | 558
- C-H: [CH2]c1coc(C#N)n1 + [H] | 386
- C-H: Cc1[c]oc(C#N)n1 + [H] | 510

C#CCC(O)CN(C)C

- C-C: [C]#C + [CH2]C(O)CN(C)C | 529
- C-C: C#C[CH2] + CN(C)C[CH]O | 314
- C-O: C#CC[CH]CN(C)C + [OH] | 412
- C-C: C#CC[CH]O + [CH2]N(C)C | 339
- C-N: C#CCC([CH2])O + C[N]C | 343
- C-N: C#CCC(O)C[N]C + [CH3] | 328
- C-H: [C]#CCC(O)CN(C)C + [H] | 558
- C-H: C#C[CH]C(O)CN(C)C + [H] | 378
- C-H: C#CC[C](O)CN(C)C + [H] | 391
- O-H: C#CCC([O])CN(C)C + [H] | 439
- C-H: C#CCC(O)[CH]N(C)C + [H] | 395
- C-H: C#CCC(O)CN([CH2])C + [H] | 391